Bond dissociation enthalpy by substituent (calculated, gas phase, 298.15 K, from a machine-learned potential, ±0.6 kcal/mol):

substituent    molecule                    product                            bond dissociation enthalpy (kcal/mol)
tert-butyl     CC(C)(C)CC(C)(C)Cc1ccccc1   C[C](Cc1ccccc1)CC(C)(C)C + [CH3]   81.1
bromo          CC(C)(CBr)Cc1ccccc1         [CH3] + C[C](CBr)Cc1ccccc1         83.4
dimethylamino  CN(C)CC(C)(C)Cc1ccccc1      C[C](Cc1ccccc1)CN(C)C + [CH3]      83.6
isopropyl      CC(C)CC(C)(C)Cc1ccccc1      C[C](Cc1ccccc1)CC(C)C + [CH3]      84.4
hydroxymethyl  CC(C)(CCO)Cc1ccccc1         [CH3] + C[C](CCO)Cc1ccccc1         85.7
mercapto       CC(C)(CS)Cc1ccccc1          [CH3] + C[C](CS)Cc1ccccc1          85.8
methylthio     CSCC(C)(C)Cc1ccccc1         CSC[C](C)Cc1ccccc1 + [CH3]         86.0
chloro         CC(C)(CCl)Cc1ccccc1         [CH3] + C[C](CCl)Cc1ccccc1         86.0
benzyl         CC(C)(CCc1ccccc1)Cc1ccccc1  [CH3] + C[C](CCc1ccccc1)Cc1ccccc1  86.1
acetamido      CC(=O)NCC(C)(C)Cc1ccccc1    C[C](CNC(C)=O)Cc1ccccc1 + [CH3]    86.4
phenyl         CC(C)(Cc1ccccc1)Cc1ccccc1   [CH3] + C[C](Cc1ccccc1)Cc1ccccc1   86.5
ethyl          CCCC(C)(C)Cc1ccccc1         CCC[C](C)Cc1ccccc1 + [CH3]         86.5
carboxy        CC(C)(CC(=O)O)Cc1ccccc1     [CH3] + C[C](CC(=O)O)Cc1ccccc1     86.6
cyclopropyl    CC(C)(Cc1ccccc1)CC1CC1      [CH3] + C[C](Cc1ccccc1)CC1CC1      86.9
methyl         CCC(C)(C)Cc1ccccc1          CC[C](C)Cc1ccccc1 + [CH3]          86.9
amino          CC(C)(CN)Cc1ccccc1          [CH3] + C[C](CN)Cc1ccccc1          87.5
acetoxy        CC(=O)OCC(C)(C)Cc1ccccc1    C[C](COC(C)=O)Cc1ccccc1 + [CH3]    87.5
hydroxy        CC(C)(CO)Cc1ccccc1          [CH3] + C[C](CO)Cc1ccccc1          87.7
methoxy        COCC(C)(C)Cc1ccccc1         COC[C](C)Cc1ccccc1 + [CH3]         88.5
fluoro         CC(C)(CF)Cc1ccccc1          [CH3] + C[C](CF)Cc1ccccc1          88.6

substituent      molecule                    product                             bond dissociation enthalpy (kcal/mol)
methoxycarbonyl  COC(=O)C(N)C(=O)NCC#N       COC(=O)[C](N)C(=O)NCC#N + [H]       70.9
ethynyl          C#CC(N)C(=O)NCC#N           C#C[C](N)C(=O)NCC#N + [H]           71.5
carboxy          N#CCNC(=O)C(N)C(=O)O        N#CCNC(=O)[C](N)C(=O)O + [H]        73.8
nitro            N#CCNC(=O)C(N)[N+](=O)[O-]  N#CCNC(=O)[C](N)[N+](=O)[O-] + [H]  75.6
methylthio       CSC(N)C(=O)NCC#N            CS[C](N)C(=O)NCC#N + [H]            77.9
acetyl           CC(=O)C(N)C(=O)NCC#N        CC(=O)[C](N)C(=O)NCC#N + [H]        78.5
carbamoyl        N#CCNC(=O)C(N)C(N)=O        N#CCNC(=O)[C](N)C(N)=O + [H]        79.0
cyano            N#CCNC(=O)C(N)C#N           N#CCNC(=O)[C](N)C#N + [H]           80.7
amino            N#CCNC(=O)C(N)N             N#CCNC(=O)[C](N)N + [H]             81.2
methylsulfonyl   CS(=O)(=O)C(N)C(=O)NCC#N    CS(=O)(=O)[C](N)C(=O)NCC#N + [H]    81.4
ethyl            CCC(N)C(=O)NCC#N            CC[C](N)C(=O)NCC#N + [H]            82.7
chloro           N#CCNC(=O)C(N)Cl            N#CCNC(=O)[C](N)Cl + [H]            83.5
methoxy          COC(N)C(=O)NCC#N            CO[C](N)C(=O)NCC#N + [H]            83.8
hydroxy          N#CCNC(=O)C(N)O             N#CCNC(=O)[C](N)O + [H]             84.0
isopropyl        CC(C)C(N)C(=O)NCC#N         CC(C)[C](N)C(=O)NCC#N + [H]         85.6
benzyl           N#CCNC(=O)C(N)Cc1ccccc1     N#CCNC(=O)[C](N)Cc1ccccc1 + [H]     86.0
H                N#CCNC(=O)CN                N#CCNC(=O)[CH]N + [H]               87.1
hydroxymethyl    N#CCNC(=O)C(N)CO            N#CCNC(=O)[C](N)CO + [H]            87.4
fluoro           N#CCNC(=O)C(N)F             N#CCNC(=O)[C](N)F + [H]             87.7
acetoxy          CC(=O)OC(N)C(=O)NCC#N       CC(=O)O[C](N)C(=O)NCC#N + [H]       89.7

substituent      molecule                         product                                  bond dissociation enthalpy (kcal/mol)
tert-butyl       CC(C)(C)c1cccc2ccc(C=O)cc12      CC(C)(C)c1cccc2[c]cc(C=O)cc12 + [H]      112.9
ethyl            CCc1cccc2ccc(C=O)cc12            CCc1cccc2[c]cc(C=O)cc12 + [H]            113.0
cyclopropyl      O=Cc1ccc2cccc(C3CC3)c2c1         O=Cc1c[c]c2cccc(C3CC3)c2c1 + [H]         113.0
methyl           Cc1cccc2ccc(C=O)cc12             Cc1cccc2[c]cc(C=O)cc12 + [H]             113.0
phenyl           O=Cc1ccc2cccc(-c3ccccc3)c2c1     O=Cc1c[c]c2cccc(-c3ccccc3)c2c1 + [H]     113.0
acetyl           CC(=O)c1cccc2ccc(C=O)cc12        CC(=O)c1cccc2[c]cc(C=O)cc12 + [H]        113.0
hydroxymethyl    O=Cc1ccc2cccc(CO)c2c1            O=Cc1c[c]c2cccc(CO)c2c1 + [H]            113.1
amino            Nc1cccc2ccc(C=O)cc12             Nc1cccc2[c]cc(C=O)cc12 + [H]             113.1
methylthio       CSc1cccc2ccc(C=O)cc12            CSc1cccc2[c]cc(C=O)cc12 + [H]            113.1
carbamoyl        NC(=O)c1cccc2ccc(C=O)cc12        NC(=O)c1cccc2[c]cc(C=O)cc12 + [H]        113.1
mercapto         O=Cc1ccc2cccc(S)c2c1             O=Cc1c[c]c2cccc(S)c2c1 + [H]             113.2
methoxy          COc1cccc2ccc(C=O)cc12            COc1cccc2[c]cc(C=O)cc12 + [H]            113.2
bromo            O=Cc1ccc2cccc(Br)c2c1            O=Cc1c[c]c2cccc(Br)c2c1 + [H]            113.2
methylsulfonyl   CS(=O)(=O)c1cccc2ccc(C=O)cc12    CS(=O)(=O)c1cccc2[c]cc(C=O)cc12 + [H]    113.3
chloro           O=Cc1ccc2cccc(Cl)c2c1            O=Cc1c[c]c2cccc(Cl)c2c1 + [H]            113.3
acetoxy          CC(=O)Oc1cccc2ccc(C=O)cc12       CC(=O)Oc1cccc2[c]cc(C=O)cc12 + [H]       113.3
trifluoromethyl  O=Cc1ccc2cccc(C(F)(F)F)c2c1      O=Cc1c[c]c2cccc(C(F)(F)F)c2c1 + [H]      113.4
fluoro           O=Cc1ccc2cccc(F)c2c1             O=Cc1c[c]c2cccc(F)c2c1 + [H]             113.4
nitro            O=Cc1ccc2cccc([N+](=O)[O-])c2c1  O=Cc1c[c]c2cccc([N+](=O)[O-])c2c1 + [H]  113.4
cyano            N#Cc1cccc2ccc(C=O)cc12           N#Cc1cccc2[c]cc(C=O)cc12 + [H]           113.5